Bond dissociation enthalpies, computed (gas phase, 298.15 K, ±0.02 eV)

**NC(=O)CC(=O)OC[N+](=O)[O-]**

bond,radicals formed,bond dissociation enthalpy (eV)
C-N,[CH2]OC(=O)CC(N)=O + O=[N+][O-],2.532
C-C,N[C]=O + [CH2]C(=O)OC[N+](=O)[O-],3.608
C-O,NC(=O)CC([O])=O + [CH2][N+](=O)[O-],3.856
C-H,NC(=O)[CH]C(=O)OC[N+](=O)[O-] + hydrogen atom ([H]),4.049
C-C,[CH2]C(N)=O + O=[C]OC[N+](=O)[O-],4.058
C-O,NC(=O)C[C]=O + [O]C[N+](=O)[O-],4.311
C-H,NC(=O)CC(=O)O[CH][N+](=O)[O-] + hydrogen atom ([H]),4.331
C-N,amino radical ([NH2]) + O=[C]CC(=O)OC[N+](=O)[O-],4.409
N-H,[NH]C(=O)CC(=O)OC[N+](=O)[O-] + hydrogen atom ([H]),4.977

**CS(=O)(=O)c1cccc(C(=O)NCS)c1**

bond,radicals formed,bond dissociation enthalpy (eV)
C-S,[CH2]NC(=O)c1cccc(S(C)(=O)=O)c1 + sulfanyl radical ([SH]),2.976
C-S,methyl radical ([CH3]) + O=C(NCS)c1cccc([S](=O)=O)c1,3.130
C-S,C[S](=O)=O + O=C(NCS)c1c[c]ccc1,3.598
S-H,CS(=O)(=O)c1cccc(C(=O)NC[S])c1 + hydrogen atom ([H]),3.839
C-N,CS(=O)(=O)c1cccc(C([NH])=O)c1 + [CH2]S,3.904
C-H,CS(=O)(=O)c1cccc(C(=O)N[CH]S)c1 + hydrogen atom ([H]),3.990
C-N,CS(=O)(=O)c1cccc([C]=O)c1 + [NH]CS,4.240
C-C,CS(=O)(=O)c1c[c]ccc1 + O=[C]NCS,4.457
C-H,[CH2]S(=O)(=O)c1cccc(C(=O)NCS)c1 + hydrogen atom ([H]),4.526
N-H,CS(=O)(=O)c1cccc(C(=O)[N]CS)c1 + hydrogen atom ([H]),4.619
C-H,CS(=O)(=O)c1cc[c]c(C(=O)NCS)c1 + hydrogen atom ([H]),4.877
C-H,CS(=O)(=O)c1[c]c(C(=O)NCS)ccc1 + hydrogen atom ([H]),4.899
C-H,CS(=O)(=O)c1c[c]cc(C(=O)NCS)c1 + hydrogen atom ([H]),4.919
C-H,CS(=O)(=O)c1[c]ccc(C(=O)NCS)c1 + hydrogen atom ([H]),4.971

**C=CC(O)C1CO1**

bond,radicals formed,bond dissociation enthalpy (eV)
C-H,C=C[C](O)C1CO1 + hydrogen atom ([H]),3.368
C-C,C=C[CH]O + [CH]1CO1,3.397
C-O,C=C[CH]C1CO1 + hydroxyl radical ([OH]),3.507
C-C,vinyl radical ([CH]=C) + O[CH]C1CO1,4.086
C-H,C=CC(O)[C]1CO1 + hydrogen atom ([H]),4.512
C-H,C=CC(O)C1[CH]O1 + hydrogen atom ([H]),4.549
O-H,C=CC([O])C1CO1 + hydrogen atom ([H]),4.708
C-H,C=[C]C(O)C1CO1 + hydrogen atom ([H]),4.748
C-H,[CH]=CC(O)C1CO1 + hydrogen atom ([H]),4.853

**O=C(OCC1CC1)C(O)C(F)(F)F**

bond,radicals formed,bond dissociation enthalpy (eV)
C-C,O=C([CH]O)OCC1CC1 + F[C](F)F,3.520
C-C,O=[C]OCC1CC1 + O[CH]C(F)(F)F,3.802
C-H,O=C(OCC1CC1)[C](O)C(F)(F)F + hydrogen atom ([H]),3.934
C-O,[O]C(=O)C(O)C(F)(F)F + [CH2]C1CC1,4.002
C-O,O=C([CH]C(F)(F)F)OCC1CC1 + hydroxyl radical ([OH]),4.077
C-H,O=C(O[CH]C1CC1)C(O)C(F)(F)F + hydrogen atom ([H]),4.212
C-C,[CH2]OC(=O)C(O)C(F)(F)F + [CH]1CC1,4.367
C-O,O=[C]C(O)C(F)(F)F + [O]CC1CC1,4.469
C-H,O=C(OC[C]1CC1)C(O)C(F)(F)F + hydrogen atom ([H]),4.675
C-H,O=C(OCC1[CH]C1)C(O)C(F)(F)F + hydrogen atom ([H]),4.733
O-H,[O]C(C(=O)OCC1CC1)C(F)(F)F + hydrogen atom ([H]),4.887
C-F,O=C(OCC1CC1)C(O)[C](F)F + fluorine atom ([F]),5.484

**COCS(=O)(=O)NCC(=O)OC**

bond,radicals formed,bond dissociation enthalpy (eV)
C-S,[CH2]OC + COC(=O)CN[S](=O)=O,3.059
N-S,COC[S](=O)=O + COC(=O)C[NH],3.231
C-O,methyl radical ([CH3]) + COC(=O)CNS(=O)(=O)C[O],3.723
C-O,methoxy radical (C[O]) + [CH2]S(=O)(=O)NCC(=O)OC,3.773
C-N,COCS([NH])(=O)=O + [CH2]C(=O)OC,3.783
C-H,COCS(=O)(=O)N[CH]C(=O)OC + hydrogen atom ([H]),3.790
C-C,[CH2]NS(=O)(=O)COC + CO[C]=O,3.883
C-O,COCS(=O)(=O)NCC([O])=O + methyl radical ([CH3]),3.922
C-H,CO[CH]S(=O)(=O)NCC(=O)OC + hydrogen atom ([H]),4.157
C-H,[CH2]OCS(=O)(=O)NCC(=O)OC + hydrogen atom ([H]),4.252
C-H,[CH2]OC(=O)CNS(=O)(=O)COC + hydrogen atom ([H]),4.344
C-O,COCS(=O)(=O)NC[C]=O + methoxy radical (C[O]),4.442
N-H,COCS(=O)(=O)[N]CC(=O)OC + hydrogen atom ([H]),4.687

**NC(=O)C1COC(=O)C1CCO**

bond,radicals formed,bond dissociation enthalpy (eV)
C-C,N[C]=O + O=C1OC[CH]C1CCO,3.831
C-C,NC(=O)C1[CH]C(=O)OC1 + [CH2]CO,3.925
C-C,[CH2]C1C(=O)OCC1C(N)=O + [CH2]O,3.943
C-H,NC(=O)C1COC(=O)[C]1CCO + hydrogen atom ([H]),3.973
C-H,NC(=O)[C]1COC(=O)C1CCO + hydrogen atom ([H]),4.079
C-H,NC(=O)C1COC(=O)C1C[CH]O + hydrogen atom ([H]),4.145
C-O,[CH2]CC1C(=O)OCC1C(N)=O + hydroxyl radical ([OH]),4.221
C-H,NC(=O)C1[CH]OC(=O)C1CCO + hydrogen atom ([H]),4.269
C-H,NC(=O)C1COC(=O)C1[CH]CO + hydrogen atom ([H]),4.370
C-N,amino radical ([NH2]) + O=[C]C1COC(=O)C1CCO,4.468
O-H,NC(=O)C1COC(=O)C1CC[O] + hydrogen atom ([H]),4.655
N-H,[NH]C(=O)C1COC(=O)C1CCO + hydrogen atom ([H]),5.022

**COC(=O)c1cc(=O)c2ccccc2o1**

bond,radicals formed,bond dissociation enthalpy (eV)
C-O,methyl radical ([CH3]) + [O]C(=O)c1cc(=O)c2ccccc2o1,3.877
C-H,[CH2]OC(=O)c1cc(=O)c2ccccc2o1 + hydrogen atom ([H]),4.320
C-O,methoxy radical (C[O]) + O=[C]c1cc(=O)c2ccccc2o1,4.380
C-C,CO[C]=O + O=c1c[c]oc2ccccc12,4.489
C-H,COC(=O)c1cc(=O)c2cc[c]cc2o1 + hydrogen atom ([H]),4.905
C-H,COC(=O)c1cc(=O)c2c[c]ccc2o1 + hydrogen atom ([H]),4.927
C-H,COC(=O)c1cc(=O)c2ccc[c]c2o1 + hydrogen atom ([H]),5.003
C-H,COC(=O)c1cc(=O)c2[c]cccc2o1 + hydrogen atom ([H]),5.005
C-H,COC(=O)c1[c]c(=O)c2ccccc2o1 + hydrogen atom ([H]),5.086

**C=CSC(C=C)C1CO1**

bond,radicals formed,bond dissociation enthalpy (eV)
C-S,C=C[S] + C=C[CH]C1CO1,2.258
C-C,C=C[CH]SC=C + [CH]1CO1,3.359
C-H,C=CS[C](C=C)C1CO1 + hydrogen atom ([H]),3.571
C-S,vinyl radical ([CH]=C) + C=CC([S])C1CO1,3.739
C-C,C=CS[CH]C1CO1 + vinyl radical ([CH]=C),4.005
C-H,C=CSC(C=C)[C]1CO1 + hydrogen atom ([H]),4.384
C-H,C=[C]SC(C=C)C1CO1 + hydrogen atom ([H]),4.481
C-H,C=CSC(C=C)C1[CH]O1 + hydrogen atom ([H]),4.511
C-H,C=[C]C(SC=C)C1CO1 + hydrogen atom ([H]),4.716
C-H,[CH]=CC(SC=C)C1CO1 + hydrogen atom ([H]),4.842
C-H,[CH]=CSC(C=C)C1CO1 + hydrogen atom ([H]),4.845